## Bond dissociation enthalpies of CC(CS)OS(C)(=O)=O (calculated, gas phase, 298.15 K, machine-learned potential, ±0.5 kcal/mol)

bond: radicals formed | bond dissociation enthalpy (kcal/mol)
C-C: methyl radical, [CH3] + CS(=O)(=O)O[CH]CS | 90.2
C-C: C[CH]OS(C)(=O)=O + [CH2]S | 84.0
C-S: [CH2]C(C)OS(C)(=O)=O + sulfanyl radical, [SH] | 76.6
C-O: C[CH]CS + CS([O])(=O)=O | 88.9
O-S: CC([O])CS + C[S](=O)=O | 82.7
C-S: CC(CS)O[S](=O)=O + methyl radical, [CH3] | 79.2
C-H: [CH2]C(CS)OS(C)(=O)=O + hydrogen atom, [H] | 103.5
C-H: C[C](CS)OS(C)(=O)=O + hydrogen atom, [H] | 97.6
C-H: CC([CH]S)OS(C)(=O)=O + hydrogen atom, [H] | 93.0
S-H: CC(C[S])OS(C)(=O)=O + hydrogen atom, [H] | 87.8
C-H: [CH2]S(=O)(=O)OC(C)CS + hydrogen atom, [H] | 105.3